# Computed bond dissociation enthalpy by substituent (isolated molecules, 298.15 K, machine-learned potential, ±0.02 eV)

| substituent | molecule | product | bond dissociation enthalpy (eV) |
| --- | --- | --- | --- |
| dimethylamino | CN(C)c1ccc2c(C=O)c[nH]c2c1 | CN(C)c1ccc2c(c1)[N]C=C2C=O + [H] | 3.779 |
| hydroxy | O=Cc1c[nH]c2cc(O)ccc12 | O=CC1=C[N]c2cc(O)ccc21 + [H] | 3.963 |
| phenyl | O=Cc1c[nH]c2cc(-c3ccccc3)ccc12 | O=CC1=C[N]c2cc(-c3ccccc3)ccc21 + [H] | 4.051 |
| tert-butyl | CC(C)(C)c1ccc2c(C=O)c[nH]c2c1 | CC(C)(C)c1ccc2c(c1)[N]C=C2C=O + [H] | 4.073 |
| aminomethyl | NCc1ccc2c(C=O)c[nH]c2c1 | NCc1ccc2c(c1)[N]C=C2C=O + [H] | 4.078 |
| hydroxymethyl | O=Cc1c[nH]c2cc(CO)ccc12 | O=CC1=C[N]c2cc(CO)ccc21 + [H] | 4.080 |
| acetyl | CC(=O)c1ccc2c(C=O)c[nH]c2c1 | CC(=O)c1ccc2c(c1)[N]C=C2C=O + [H] | 4.159 |
| formyl | O=Cc1ccc2c(C=O)c[nH]c2c1 | O=CC1=C[N]c2cc(C=O)ccc21 + [H] | 4.165 |